**Calculated vibrations (gas phase, harmonic)**

**C[C@H](CF)C(N)=O, C4H8FNO**

Harmonic vibrations (cm^-1): 26, 140, 200, 223, 293, 307, 378, 410, 501, 579, 608, 742, 776, 922, 969, 1041, 1097, 1112, 1155, 1175, 1263, 1305, 1326, 1403, 1422, 1435, 1497, 1506, 1520, 1635, 1766, 3051, 3054, 3065, 3123, 3131, 3151, 3593, 3728
Zero-point energy: 78.1 kcal/mol
Entropy at 298.15 K (vibrations below 60 cm^-1 counted as 60): 361.8 J/(mol K)
Rotational constants (GHz): 3.302, 2.398, 1.515

**C[C@H](CF)C1CC1, C6H11F**

Harmonic vibrations (cm^-1): 87, 115, 170, 226, 248, 296, 410, 451, 490, 776, 828, 834, 900, 928, 945, 980, 1008, 1053, 1061, 1078, 1139, 1159, 1185, 1204, 1220, 1225, 1279, 1298, 1364, 1410, 1423, 1437, 1474, 1501, 1510, 1518, 1521, 3026, 3035, 3045, 3105, 3109, 3132, 3141, 3143, 3148, 3228, 3240
Zero-point energy: 100.2 kcal/mol
Entropy at 298.15 K (vibrations below 60 cm^-1 counted as 60): 361.3 J/(mol K)
Rotational constants (GHz): 4.863, 1.580, 1.301